Geometry and vibrations (computed, isolated molecules, Å, at the energy minimum)

C#C[C@]1(CO)N[C@H]2[C@H](B(O)OC(F)F)[C@H](C)CN[C@@H]2C[C@@H]1N, C13H22BF2N3O3

Vibrational wavenumbers, cm⁻¹: 14, 34, 50, 59, 69, 74, 87, 114, 129, 141, 173, 184, 200, 209, 227, 263, 269, 271, 288, 313, 326, 346, 356, 380, 395, 434, 440, 458, 478, 494, 507, 525, 528, 556, 577, 617, 626, 653, 655, 673, 691, 716, 724, 784, 826, 840, 886, 891, 908, 926, 937, 970, 986, 995, 1018, 1030, 1064, 1079, 1083, 1098, 1100, 1115, 1123, 1127, 1136, 1141, 1156, 1161, 1173, 1182, 1202, 1208, 1212, 1244, 1254, 1257, 1263, 1292, 1313, 1327, 1343, 1356, 1378, 1385, 1387, 1394, 1398, 1398, 1403, 1406, 1412, 1416, 1421, 1427, 1451, 1476, 1486, 1492, 1493, 1494, 1510, 1513, 1656, 2168, 2948, 2969, 3014, 3021, 3023, 3034, 3035, 3050, 3075, 3079, 3081, 3102, 3117, 3136, 3156, 3414, 3456, 3457, 3483, 3502, 3571, 3841
Zero-point energy: 230.8 kcal/mol
Entropy at 298.15 K (vibrations below 60 cm^-1 counted as 60): 641.5 J/(mol K)
Rotational constants (GHz): 0.437, 0.171, 0.144

44
C#C[C@]1(CO)N[C@H]2[C@H](B(O)OC(F)F)[C@H](C)CN[C@@H]2C[C@@H]1N
C 2.15 -1.32 -0.35
C 0.47 2.66 -0.26
C -3.70 3.23 0.40
C -0.55 -2.50 -1.04
C 0.19 0.17 0.02
C -0.82 -3.25 1.26
H 2.53 3.18 -0.71
H 3.23 -1.43 -0.22
H -0.65 -4.26 0.89
C -0.29 1.55 0.49
C 1.71 0.05 0.13
H -4.31 2.36 0.66
H 0.27 1.86 -2.29
C 0.05 2.77 -1.73
N -0.51 -0.90 0.75
H 1.57 -3.96 -0.88
N 2.43 1.11 -0.56
N 1.80 -3.79 0.09
F -4.04 3.64 -0.84
H -0.08 0.04 -1.03
H 0.59 3.59 -2.21
H 2.27 2.55 0.91
H -0.00 1.64 1.55
B -1.86 1.71 0.44
H 1.67 -2.28 1.50
H -1.26 -2.97 -3.14
H 1.93 -1.43 -1.41
C -0.10 -2.25 0.34
O -0.40 -3.11 2.60
C 1.43 -2.42 0.44
O -2.72 0.67 0.42
C -0.92 -2.76 -2.16
H -1.01 2.98 -1.82
H -1.89 -3.02 1.22
O -2.36 3.00 0.45
H 0.37 -3.67 2.72
F -3.99 4.24 1.23
H -2.19 -0.16 0.50
H 1.97 0.15 1.20
H 0.23 3.61 0.22
H 2.30 1.00 -1.56
H 2.80 -3.90 0.17
H -0.31 -0.82 1.74
C 1.98 2.43 -0.13

C#C[C@]1(CO)N[C@H]2[C@H](B(O)OC(F)F)[C@@H](C)CN[C@H]2C[C@H]1N, C13H22BF2N3O3

Vibrational wavenumbers, cm⁻¹: 18, 29, 32, 55, 68, 88, 100, 112, 132, 157, 170, 192, 218, 230, 235, 245, 256, 282, 297, 305, 322, 332, 354, 378, 394, 408, 428, 459, 466, 494, 529, 531, 564, 565, 595, 601, 622, 636, 662, 672, 678, 705, 720, 785, 803, 839, 859, 872, 901, 904, 920, 950, 970, 982, 995, 1014, 1027, 1071, 1083, 1100, 1107, 1114, 1118, 1123, 1142, 1153, 1157, 1170, 1176, 1182, 1202, 1203, 1214, 1230, 1244, 1267, 1276, 1290, 1323, 1334, 1354, 1357, 1368, 1372, 1380, 1383, 1390, 1402, 1406, 1411, 1415, 1418, 1425, 1430, 1452, 1497, 1500, 1504, 1506, 1508, 1517, 1519, 1660, 2165, 2980, 3002, 3011, 3015, 3021, 3025, 3030, 3041, 3043, 3086, 3092, 3096, 3136, 3142, 3156, 3451, 3455, 3501, 3503, 3510, 3593, 3804
Zero-point energy: 230.8 kcal/mol
Entropy at 298.15 K (vibrations below 60 cm^-1 counted as 60): 637.3 J/(mol K)
Rotational constants (GHz): 0.407, 0.201, 0.153

44
C#C[C@]1(CO)N[C@H]2[C@H](B(O)OC(F)F)[C@@H](C)CN[C@H]2C[C@H]1N
C 2.53 0.64 -0.19
O -2.09 -1.01 -1.73
H -1.15 2.39 2.34
N -3.45 1.35 1.69
C 0.31 0.91 1.82
C -2.19 0.63 1.72
H 2.73 1.29 -2.25
C -2.24 -0.00 -0.76
B 1.21 -1.21 -1.43
H -0.06 -2.26 -0.52
H -1.05 2.08 0.62
H -2.13 0.14 2.70
F 2.34 -1.54 -4.64
H -2.71 -1.72 -1.53
H -1.50 0.76 -1.00
H -4.24 0.72 1.70
C 2.62 1.25 1.22
C 0.49 -0.34 0.92
C 2.85 1.69 -1.25
C 1.11 0.03 -0.44
H -0.78 -1.74 1.68
H 2.17 2.54 -1.15
N 1.38 1.88 1.65
N -0.73 -1.18 0.83
C 2.18 -2.08 -3.42
H -3.23 0.45 -0.81
H 1.34 -2.77 -3.44
C -3.93 -2.35 1.12
C -2.03 -0.51 0.68
H 0.33 0.55 2.85
H 1.21 -0.99 1.41
H -4.68 -3.08 1.29
H 2.87 0.49 1.96
H 3.87 2.05 -1.13
F 3.31 -2.77 -3.15
H -3.53 1.93 0.87
O 0.60 -2.39 -1.23
H 0.52 0.81 -0.92
C -3.06 -1.53 0.93
H 1.10 2.57 0.96
H 3.28 -0.16 -0.26
C -1.03 1.59 1.60
H 3.42 1.99 1.24
O 2.04 -1.06 -2.53

C#C[C@]1(CO)N[C@H]2[C@@H](B(O)OC(F)F)[C@H](C)CN[C@@H]2C[C@H]1N, C13H22BF2N3O3

Vibrational wavenumbers, cm⁻¹: 2, 28, 47, 52, 65, 89, 98, 112, 115, 130, 156, 185, 201, 221, 233, 239, 268, 283, 288, 323, 335, 354, 368, 389, 407, 434, 468, 473, 482, 506, 532, 537, 552, 570, 607, 614, 627, 646, 647, 659, 670, 694, 720, 768, 793, 813, 838, 860, 878, 908, 918, 944, 975, 984, 1007, 1017, 1038, 1046, 1061, 1079, 1094, 1110, 1121, 1132, 1134, 1141, 1144, 1154, 1159, 1176, 1183, 1208, 1224, 1235, 1246, 1260, 1284, 1296, 1304, 1331, 1343, 1357, 1364, 1376, 1384, 1386, 1396, 1404, 1406, 1414, 1416, 1425, 1430, 1443, 1446, 1490, 1492, 1494, 1496, 1506, 1508, 1510, 1648, 2157, 2951, 2968, 3011, 3025, 3030, 3041, 3050, 3068, 3075, 3085, 3098, 3101, 3104, 3107, 3159, 3459, 3469, 3490, 3494, 3575, 3739, 3896
Zero-point energy: 231.0 kcal/mol
Entropy at 298.15 K (vibrations below 60 cm^-1 counted as 60): 639.0 J/(mol K)
Rotational constants (GHz): 0.357, 0.232, 0.182

44
C#C[C@]1(CO)N[C@H]2[C@@H](B(O)OC(F)F)[C@H](C)CN[C@@H]2C[C@H]1N
C 0.08 -2.67 -2.27
C -1.72 -2.56 -0.57
N -0.46 -0.07 -3.01
H -1.08 -0.77 1.22
N 0.29 -1.20 -0.36
H 0.76 -1.97 0.12
H -2.78 -0.07 -0.47
H -0.82 3.11 2.41
H -0.87 0.74 -3.47
C 3.25 1.85 -0.87
C -0.51 0.77 3.65
H -3.24 -3.82 0.55
C -0.28 -0.28 0.64
H 0.38 0.26 -2.54
H 0.03 0.02 4.24
H 0.33 2.93 1.09
C -0.38 2.39 1.72
H -2.18 1.48 1.39
C -1.40 -0.61 -2.03
H 3.98 1.05 -0.93
H -2.22 -1.06 -2.59
H -0.61 -2.08 -3.93
C 0.36 1.30 2.52
C -2.52 -3.23 0.04
O -0.63 -2.92 -3.46
O 3.32 -0.20 0.91
H -0.12 1.41 -0.66
C -1.97 0.40 -1.04
H 1.24 1.78 2.97
C -0.90 0.90 -0.09
H -2.40 1.25 -1.59
C 0.84 0.16 1.59
O 2.17 1.56 -0.09
F 2.80 2.14 -2.11
H 3.26 -0.93 1.53
F 3.84 2.97 -0.40
N -1.43 1.89 0.84
H 1.03 -2.18 -2.46
H -0.82 1.57 4.32
H 0.27 -3.63 -1.79
H 1.08 -0.70 2.23
H -1.41 0.29 3.27
C -0.70 -1.77 -1.28
B 2.16 0.49 0.77